**Isomers (calculated, gas phase, 298.15 K)**

**C9H7BrO2 (±0.9 kJ/mol)**

isomer	relative enthalpy (kJ/mol)
C=C/C=C(/C(=O)Br)c1ccco1	0.0
C=C/C=C(\C(=O)Br)c1ccco1	4.9

**C8H11NO5 (±1 kJ/mol)**

isomer	relative enthalpy (kJ/mol)
COC(=O)[C@@H]1C[C@@H]([N+](=O)[O-])CCC1=O	0.0
COC(=O)[C@@H]1C[C@H]([N+](=O)[O-])CCC1=O	4.9

**C14H13N3O2S (±1.3 kJ/mol)**

isomer	relative enthalpy (kJ/mol)
O=C(Nc1cccc2nonc12)[C@@H]1C[C@@H]2CS[C@H]3C[C@@]231	0.0
O=C(Nc1cccc2nonc12)[C@@H]1C[C@@H]2CS[C@@H]3C[C@]231	61.5

**C14H15N (±3 kJ/mol)**

isomer	relative enthalpy (kJ/mol)
c1cc2cc3c(cc2cn1)CCCCC3	0.0
c1ccc2c3c(ccc2c1)CCCCN3	12.2
c1ccc(CCCc2ccccn2)cc1	37.6
c1ccc(CCCc2cccnc2)cc1	46.4
C=Cc1cncc2cc(C(C)C)ccc12	66.7

**C5H9FO3S (±0.8 kJ/mol)**

isomer	relative enthalpy (kJ/mol)
CC(=O)OC[C@@H](F)[S@](C)=O	0.0
CC(=O)OC[C@@H](F)[S@@](C)=O	0.2

**C13H13NO4 (±3 kJ/mol)**

isomer	relative enthalpy (kJ/mol)
C[C@@H](CC(=O)O)OC(=O)Cc1ccc(C#N)cc1	0.0
C[C@@H](Cc1ccc(C#N)cc1)OC(=O)CC(=O)O	3.5
COc1ccc(CC(=O)OC(=O)CCC#N)cc1	103.7
C=C(C)CC(=O)C(=O)Cc1ccc([N+](=O)[O-])cc1	409.2
O=C(/C=C(\O)C1CC1)Cc1ccc([N+](=O)[O-])cc1	414.0
O=C(Cc1ccc([N+](=O)[O-])cc1)C(=O)CC1CC1	449.4
C#CCC(=O)O[C@@H](C)Cc1ccc([N+](=O)[O-])cc1	469.9
C=C[C@@H](O/C=C/C(C)=O)c1ccc([N+](=O)[O-])cc1	483.1

**C7H8N2O3 (±2 kJ/mol)**

isomer	relative enthalpy (kJ/mol)
CC(=O)n1cc(C(=O)O)c(C)n1	0.0
COC(=O)N1C[C@@H](C#N)CC1=O	29.5
O=C(O)[C@@H](O)Nc1ccncc1	32.7
CC(=O)NC(=O)CCC(=O)C#N	41.7
CC(=O)CC(=O)O/N=C/CC#N	237.7
Nc1cccc(OC[N+](=O)[O-])c1	344.9

**C6H8F3NO3 (±1 kJ/mol)**

isomer	relative enthalpy (kJ/mol)
NC[C@@H]1COC(=O)[C@H]1OC(F)(F)F	0.0
NC[C@@H]1COC(=O)[C@@H]1OC(F)(F)F	3.8